Distorted molecules: computed positions (nm) and forces (kJ/mol/nm, ±9); atoms in the order of the SMILES, hydrogens last

C[C@H](CC1CC1)OP(=O)(O)O:

Energy above the relaxed shape: 55.9 kJ/mol

{"atoms": ["C", "C", "C", "C", "C", "C", "O", "P", "O", "O", "O", "H", "H", "H", "H", "H", "H", "H", "H", "H", "H", "H", "H", "H"],
 "positions": [[-0.0984, 0.1506, 0.1784], [-0.0347, 0.0606, 0.0647], [-0.0187, -0.0791, 0.1024], [0.0244, -0.1659, -0.0125], [-0.0055, -0.3125, -0.0064], [-0.0808, -0.2235, -0.1052], [0.0909, 0.1269, 0.0238], [0.1046, 0.1848, -0.1151], [0.0829, 0.0998, -0.2325], [0.0034, 0.307, -0.1078], [0.2528, 0.2432, -0.0954], [-0.0301, 0.1436, 0.2627], [-0.1057, 0.2521, 0.1425], [-0.1934, 0.1099, 0.2107], [-0.1085, 0.0736, -0.0181], [-0.1154, -0.1174, 0.1429], [0.0507, -0.0896, 0.1884], [0.1191, -0.1362, -0.0577], [-0.0541, -0.3557, 0.0824], [0.0693, -0.3819, -0.047], [-0.0559, -0.2244, -0.2071], [-0.1821, -0.2014, -0.0733], [-0.0201, 0.3378, -0.1967], [0.3012, 0.2069, -0.1634]],
 "forces": [[1494.0, -1259.0, -597.0], [-2168.0, 3356.0, -17.0], [315.0, -1669.0, 904.0], [148.0, -240.0, 67.0], [523.0, -682.0, -341.0], [156.0, 115.0, 2214.0], [-1063.0, -1925.0, 2412.0], [403.0, 624.0, -1278.0], [375.0, 388.0, 303.0], [127.0, 314.0, -548.0], [-2395.0, 957.0, 1337.0], [5.0, 317.0, 198.0], [-136.0, 184.0, 56.0], [-233.0, 26.0, -188.0], [754.0, -501.0, 154.0], [436.0, 378.0, -408.0], [-121.0, 178.0, -477.0], [-310.0, -154.0, 28.0], [-55.0, 509.0, -535.0], [-343.0, 443.0, 91.0], [-13.0, -236.0, -1039.0], [6.0, 29.0, -472.0], [61.0, -150.0, 398.0], [2037.0, -1005.0, -2259.0]]}

Bond to hydrogen, length, relaxed length, force on H away from its neighbour:
C1–H12 0.1087 0.1090 136
C1–H13 0.1079 0.1087 164
C1–H14 0.1083 0.1089 139
C2–H15 0.1117 0.1091 -671
C3–H16 0.1116 0.1093 -655
C3–H17 0.1110 0.1092 -462
C4–H18 0.1091 0.1081 -323
C5–H19 0.1101 0.1081 -607
C5–H20 0.1098 0.1079 -547
C6–H21 0.1049 0.1079 1008
C6–H22 0.1085 0.1081 -138
O10–H23 0.0970 0.0961 -427
O11–H24 0.0910 0.0960 3172

C#CC/C=C/C(=O)Cc1ccco1:

Energy above the relaxed shape: 276.0 kJ/mol

{"atoms": ["C", "C", "C", "C", "C", "C", "O", "C", "C", "C", "C", "C", "O", "H", "H", "H", "H", "H", "H", "H", "H", "H", "H"],
 "positions": [[-0.1252, 0.269, 0.2319], [-0.1951, 0.2115, 0.1627], [-0.2795, 0.1472, 0.0565], [-0.2398, 0.0293, -0.0046], [-0.1273, -0.0326, 0.0079], [-0.0787, -0.1581, -0.0593], [-0.1659, -0.2115, -0.132], [0.0484, -0.2071, -0.03], [0.1675, -0.1262, -0.0455], [0.236, -0.0928, -0.1606], [0.3217, 0.0195, -0.1092], [0.2893, 0.0466, 0.016], [0.1904, -0.0399, 0.0615], [-0.0514, 0.3064, 0.2927], [-0.3792, 0.1275, 0.1159], [-0.3074, 0.2121, -0.0354], [-0.3068, -0.024, -0.065], [-0.0561, 0.003, 0.0729], [0.0552, -0.2438, 0.0896], [0.0554, -0.2948, -0.0895], [0.2272, -0.1295, -0.2506], [0.4019, 0.0767, -0.1665], [0.3447, 0.1228, 0.0868]],
 "forces": [[4015.0, 2937.0, 4015.0], [-4872.0, -4002.0, -6610.0], [-3352.0, 3538.0, 2305.0], [90.0, -2777.0, -1063.0], [3003.0, -1753.0, -19.0], [-7101.0, 2477.0, -1175.0], [2381.0, -227.0, 686.0], [2631.0, -3535.0, 3780.0], [-166.0, 1943.0, -1172.0], [1241.0, 3295.0, 7230.0], [993.0, -156.0, -3406.0], [733.0, 1166.0, 2516.0], [1196.0, -23.0, -1022.0], [829.0, 745.0, 966.0], [1311.0, 366.0, -1418.0], [355.0, -105.0, 1885.0], [-1286.0, -141.0, -1020.0], [1489.0, 1210.0, 1438.0], [-640.0, 765.0, -2876.0], [451.0, -1011.0, -358.0], [-293.0, -1879.0, -4236.0], [-1289.0, -961.0, 811.0], [-1717.0, -1870.0, -1263.0]]}

Bond to hydrogen, length, relaxed length, force on H away from its neighbour:
C1–H14 0.1027 0.1062 1439
C3–H15 0.1177 0.1093 -1887
C3–H16 0.1159 0.1092 -1639
C4–H17 0.1048 0.1083 1482
C5–H18 0.1028 0.1082 2360
C8–H19 0.1253 0.1093 -3004
C8–H20 0.1062 0.1086 1065
C10–H21 0.0976 0.1075 4639
C11–H22 0.1140 0.1075 -1797
C12–H23 0.1178 0.1074 -2775